# Bond strengths of O=C(O)CC(=O)C(O)C(F)F, computed (gas phase, 298.15 K, ±2 kJ/mol)

bond  radicals formed                 bond dissociation enthalpy (kJ/mol)
C-C   O=C(O)CC(=O)[CH]O + F[CH]F      312
C-C   O=[C]CC(=O)O + O[CH]C(F)F       346
C-C   [CH2]C(=O)O + O=[C]C(O)C(F)F    346
C-H   O=C(O)CC(=O)[C](O)C(F)F + [H]   349
C-C   O=[C]O + [CH2]C(=O)C(O)C(F)F    354
C-O   O=C(O)CC(=O)[CH]C(F)F + [OH]    385
C-H   O=C(O)[CH]C(=O)C(O)C(F)F + [H]  392
C-H   O=C(O)CC(=O)C(O)[C](F)F + [H]   432
O-H   [O]C(C(=O)CC(=O)O)C(F)F + [H]   458
C-O   O=[C]CC(=O)C(O)C(F)F + [OH]     459
O-H   [O]C(=O)CC(=O)C(O)C(F)F + [H]   467
C-F   O=C(O)CC(=O)C(O)[CH]F + [F]     506